## Bond lengths and angles, calculated (isolated molecules, atoms numbered as in the SMILES, hydrogens last)

### O=[N+]([O-])c1cc(C(/C=N\O)=C\c2c[nH]cn2)n[nH]1

| bond | length (Å) |
| --- | --- |
| O1=N2 | 1.228 |
| N2-O3 | 1.219 |
| N2-C4 | 1.430 |
| C4:C5 | 1.371 |
| C5:C6 | 1.409 |
| C6-C7 | 1.476 |
| C7-C8 | 1.461 |
| C8=N9 | 1.282 |
| N9-O10 | 1.400 |
| C7=C11 | 1.351 |
| C11-C12 | 1.448 |
| C12:C13 | 1.378 |
| C13:N14 | 1.368 |
| N14:C15 | 1.361 |
| C15:N16 | 1.306 |
| C6:N17 | 1.336 |
| N17:N18 | 1.337 |
| N18:C4 | 1.347 |
| N16:C12 | 1.385 |

| angle | value (degrees) |
| --- | --- |
| O1-N2-O3 | 125.9 |
| O1-N2-C4 | 116.6 |
| O3-N2-C4 | 117.6 |
| N2-C4-C5 | 131.3 |
| N2-C4-N18 | 120.2 |
| C5-C4-N18 | 108.5 |
| C4-C5-C6 | 103.2 |
| C5-C6-C7 | 127.6 |
| C5-C6-N17 | 111.7 |
| C7-C6-N17 | 120.7 |
| C6-C7-C8 | 122.3 |
| C6-C7-C11 | 120.8 |
| C8-C7-C11 | 116.9 |
| C7-C8-N9 | 131.8 |

### COC(=O)c1ccccc1C(C)=O

| bond | length (Å) |
| --- | --- |
| C1-O2 | 1.433 |
| O2-C3 | 1.340 |
| C3=O4 | 1.208 |
| C3-C5 | 1.485 |
| C5:C6 | 1.396 |
| C6:C7 | 1.388 |
| C7:C8 | 1.391 |
| C8:C9 | 1.389 |
| C9:C10 | 1.393 |
| C10-C11 | 1.509 |
| C11-C12 | 1.505 |
| C11=O13 | 1.210 |
| C10:C5 | 1.400 |

| angle | value (degrees) |
| --- | --- |
| C1-O2-C3 | 114.1 |
| O2-C3-O4 | 123.2 |
| O2-C3-C5 | 112.9 |
| O4-C3-C5 | 123.9 |
| C3-C5-C6 | 121.0 |
| C3-C5-C10 | 119.0 |
| C6-C5-C10 | 120.0 |
| C5-C6-C7 | 120.3 |
| C6-C7-C8 | 119.8 |
| C7-C8-C9 | 120.1 |
| C8-C9-C10 | 120.6 |
| C9-C10-C11 | 116.7 |
| C9-C10-C5 | 119.2 |
| C11-C10-C5 | 124.2 |

### CC#C/C=C\N(C)C[N+](=O)[O-]

| bond | length (Å) |
| --- | --- |
| C1-C2 | 1.458 |
| C2#C3 | 1.210 |
| C3-C4 | 1.423 |
| C4=C5 | 1.348 |
| C5-N6 | 1.386 |
| N6-C7 | 1.453 |
| N6-C8 | 1.401 |
| C8-N9 | 1.536 |
| N9=O10 | 1.216 |
| N9-O11 | 1.220 |

| angle | value (degrees) |
| --- | --- |
| C1-C2-C3 | 177.0 |
| C2-C3-C4 | 178.2 |
| C3-C4-C5 | 127.5 |
| C4-C5-N6 | 130.0 |
| C5-N6-C7 | 117.2 |
| C5-N6-C8 | 121.4 |
| C7-N6-C8 | 117.5 |
| N6-C8-N9 | 114.5 |
| C8-N9-O10 | 118.3 |
| C8-N9-O11 | 115.5 |
| O10-N9-O11 | 126.2 |

### CC(=O)[C@H]1CN(S)CCO1

| bond | length (Å) |
| --- | --- |
| C1-C2 | 1.500 |
| C2=O3 | 1.211 |
| C2-C4 | 1.523 |
| C4-C5 | 1.520 |
| C5-N6 | 1.459 |
| N6-S7 | 1.691 |
| N6-C8 | 1.460 |
| C8-C9 | 1.515 |
| C9-O10 | 1.418 |
| O10-C4 | 1.414 |

| angle | value (degrees) |
| --- | --- |
| C1-C2-O3 | 123.1 |
| C1-C2-C4 | 117.8 |
| O3-C2-C4 | 119.1 |
| C2-C4-C5 | 111.0 |
| C2-C4-O10 | 109.4 |
| C5-C4-O10 | 111.2 |
| C4-C5-N6 | 108.9 |
| C5-N6-S7 | 113.8 |
| C5-N6-C8 | 110.8 |
| S7-N6-C8 | 113.9 |
| N6-C8-C9 | 109.0 |
| C8-C9-O10 | 111.1 |
| C9-O10-C4 | 110.4 |

### OB(O)[C@H](Oc1nnn[nH]1)c1ccccc1

| bond | length (Å) |
| --- | --- |
| O1-B2 | 1.362 |
| B2-O3 | 1.346 |
| B2-C4 | 1.605 |
| C4-O5 | 1.486 |
| O5-C6 | 1.314 |
| C6:N7 | 1.314 |
| N7:N8 | 1.364 |
| N8:N9 | 1.282 |
| N9:N10 | 1.352 |
| C4-C11 | 1.506 |
| C11:C12 | 1.397 |
| C12:C13 | 1.388 |
| C13:C14 | 1.392 |
| C14:C15 | 1.389 |
| C15:C16 | 1.391 |
| N10:C6 | 1.340 |
| C16:C11 | 1.395 |

| angle | value (degrees) |
| --- | --- |
| O1-B2-O3 | 120.3 |
| O1-B2-C4 | 113.2 |
| O3-B2-C4 | 126.5 |
| B2-C4-O5 | 115.6 |
| B2-C4-C11 | 115.0 |
| O5-C4-C11 | 109.4 |
| C4-O5-C6 | 118.4 |
| O5-C6-N7 | 130.2 |
| O5-C6-N10 | 121.5 |
| N7-C6-N10 | 108.2 |
| C6-N7-N8 | 105.9 |
| N7-N8-N9 | 111.0 |
| N8-N9-N10 | 106.2 |
| N9-N10-C6 | 108.6 |

### COc1c(O)nc(C(=O)O)c(F)c1N

| bond | length (Å) |
| --- | --- |
| C1-O2 | 1.432 |
| O2-C3 | 1.363 |
| C3:C4 | 1.399 |
| C4-O5 | 1.349 |
| C4:N6 | 1.316 |
| N6:C7 | 1.350 |
| C7-C8 | 1.501 |
| C8=O9 | 1.198 |
| C8-O10 | 1.339 |
| C7:C11 | 1.374 |
| C11-F12 | 1.334 |
| C11:C13 | 1.404 |
| C13-N14 | 1.364 |
| C13:C3 | 1.391 |

| angle | value (degrees) |
| --- | --- |
| C1-O2-C3 | 114.1 |
| O2-C3-C4 | 123.4 |
| O2-C3-C13 | 118.1 |
| C4-C3-C13 | 118.3 |
| C3-C4-O5 | 118.0 |
| C3-C4-N6 | 123.5 |
| O5-C4-N6 | 118.6 |
| C4-N6-C7 | 119.1 |
| N6-C7-C8 | 115.6 |
| N6-C7-C11 | 121.1 |
| C8-C7-C11 | 123.3 |
| C7-C8-O9 | 124.2 |
| C7-C8-O10 | 113.1 |
| O9-C8-O10 | 122.7 |